## Calculated enthalpies of isomers (isolated molecules, 298.15 K)

### C7H9ClO (±0.8 kJ/mol)

isomer: ΔH relative to the lowest isomer listed (kJ/mol)
Cl/C=C/[C@@H]1C[C@@H]1[C@@H]1CO1: 0
Cl/C=C/[C@@H]1C[C@H]1[C@H]1CO1: 2
Cl/C=C/[C@@H]1C[C@H]1[C@@H]1CO1: 2
Cl/C=C/[C@@H]1C[C@@H]1[C@H]1CO1: 6

### C4H8BNO4 (±0.8 kJ/mol)

COC(=O)[C@@H]1N[C@H]1B(O)O: 0
COC(=O)[C@@H]1N[C@@H]1B(O)O: 11

### C6H11PS (±1.5 kJ/mol)

C=C(S)/C=C/P(C)C: 0
C=C(/C=C/S)P(C)C: 6
CS[C@@H]1C=C1P(C)C: 135

### C11H16O (±2 kJ/mol)

CC(C)(C)[C@@H]1C[C@H]1c1ccco1: 0
C=C(C)[C@@H]1C[C@@H]1/C=C/CC(C)=O: 57
C=CC(C=C)C[C@@H](C=C)C(C)=O: 60
CC(=O)[C@@H]1C[C@H]1/C=C/C1CCC1: 77
C=CC[C@@H](C=C)C[C@@H](C=C)C=O: 92
C#CC[C@@H](C=C)C[C@@H](C=C)CO: 184

### C9H11F2N (±0.9 kJ/mol)

C=C[C@@H](C#N)C[C@H](C=C)C(F)F: 0
C=C[C@@H](C#N)C[C@@H](C=C)C(F)F: 5

### C11H12O3S (±3 kJ/mol)

CC(=O)C/C=C\C(=O)OCc1cccs1: 0
COc1ccc(CC(=S)OC(C)=O)cc1: 2
C[S@@](=O)CC(=O)/C=C(\O)c1ccccc1: 12
CSCC(=O)C(=O)COc1ccccc1: 38
Cc1ccc(CC(=C=O)S(C)(=O)=O)cc1: 40
C[S@@](=O)COC(=O)/C=C/c1ccccc1: 50